# Computed electron affinities of radicals (gas phase, 298.15 K, machine-learned potential, ±2 kJ/mol)

radical: anion | electron affinity (kJ/mol)
O=C1[CH]C([N+](=O)[O-])CCN1[N+](=O)[O-]: O=C1[CH-]C([N+](=O)[O-])CCN1[N+](=O)[O-] | 301
[O]C1CCCC1O[N+](=O)[O-]: O=[N+]([O-])OC1CCCC1[O-] | 249
[CH2]C(=O)NC1CN(C#N)CCO1: [CH2-]C(=O)NC1CN(C#N)CCO1 | 195
CC(=O)[N]C1CN(C#N)CCO1: CC(=O)[N-]C1CN(C#N)CCO1 | 325
COC(=O)[CH]OCOC(C)=O: COC(=O)[CH-]OCOC(C)=O | 170
[CH2]C(=O)OCOCC(=O)OC: [CH2-]C(=O)OCOCC(=O)OC | 211
N#Cc1cnccc1[S]: N#Cc1cnccc1[S-] | 333
[C]#Cc1c[nH]c(OC(C)=O)n1: [C-]#Cc1c[nH]c(OC(C)=O)n1 | 280
C#CC1=C[N]C(OC(C)=O)=N1: C#Cc1c[n-]c(OC(C)=O)n1 | 293
C#Cc1c[nH]c(OC([CH2])=O)n1: C#Cc1c[nH]c(OC([CH2-])=O)n1 | 264